## Computed reaction enthalpies from bond strengths (gas phase, 298.15 K, bond dissociation enthalpies in kcal/mol, ±0.6 kcal/mol)

COC(=O)C1CCCC1C(=O)O + hydrogen peroxide (OO) -> water (O) + COC(=O)C1CCCC1C(=O)OO; broken H-O in COC(=O)C1CCCC1C(=O)O 109.2, O-O in hydrogen peroxide (OO) 50.1; formed H-O in water (O) 118.6, O-O in COC(=O)C1CCCC1C(=O)OO 45.6; ΔH 159.3 - 164.2 = -4.9 kcal/mol

COC(=O)C1CCCC1C(F)(F)F + hydrogen peroxide (OO) -> O=C(O)C1CCCC1C(F)(F)F + methyl hydroperoxide (COO); broken C-O in COC(=O)C1CCCC1C(F)(F)F 100.8, O-O in hydrogen peroxide (OO) 50.1; formed C-O in O=C(O)C1CCCC1C(F)(F)F 109.6, O-O in methyl hydroperoxide (COO) 44.1; ΔH 150.9 - 153.7 = -2.8 kcal/mol